Computed electron affinities of radicals (gas phase, 298.15 K, machine-learned potential, ±0.5 kcal/mol)

radical	anion	electron affinity (kcal/mol)
C=CC[CH]C(=O)C=[N+]=[N-]	C=CC[CH-]C(=O)C=[N+]=[N-]	47.0
CC#C[CH]C(=O)C=[N+]=[N-]	CC#C[CH-]C(=O)C=[N+]=[N-]	47.7
[CH2]C(=O)CC(=O)C=[N+]=[N-]	[CH2-]C(=O)CC(=O)C=[N+]=[N-]	56.7
CC(=O)[CH]C(=O)C=[N+]=[N-]	CC(=O)[CH-]C(=O)C=[N+]=[N-]	68.9
[CH2]C(=O)CCC(=O)C=[N+]=[N-]	[CH2-]C(=O)CCC(=O)C=[N+]=[N-]	54.4
CC(=O)[CH]CC(=O)C=[N+]=[N-]	CC(=O)[CH-]CC(=O)C=[N+]=[N-]	55.1
CC(=O)C[CH]C(=O)C=[N+]=[N-]	CC(=O)C[CH-]C(=O)C=[N+]=[N-]	54.7